**Calculated enthalpies of homolysis (isolated molecules, 298.15 K, ±2 kJ/mol)**

C=CCN1CCCO1:

bond  radicals formed                       enthalpy of homolysis (kJ/mol)
C-H   [CH]=CCN1CCCO1 + hydrogen atom, [H]   467.6
C-H   C=[C]CN1CCCO1 + hydrogen atom, [H]    457.4
C-H   C=CCN1C[CH]CO1 + hydrogen atom, [H]   416.0
C-C   vinyl radical, [CH]=C + [CH2]N1CCCO1  399.3
C-H   C=CCN1[CH]CCO1 + hydrogen atom, [H]   395.9
C-H   C=CCN1CC[CH]O1 + hydrogen atom, [H]   394.4
C-H   C=C[CH]N1CCCO1 + hydrogen atom, [H]   347.1
C-N   allyl radical, [CH2]C=C + C1C[N]OC1   214.3

CN(C)c1cc2ccc(CN)cc2o1:

bond  radicals formed                                   enthalpy of homolysis (kJ/mol)
C-H   CN(C)c1[c]c2ccc(CN)cc2o1 + hydrogen atom, [H]     504.1
C-H   CN(C)c1cc2ccc(CN)[c]c2o1 + hydrogen atom, [H]     479.2
C-H   CN(C)c1cc2[c]cc(CN)cc2o1 + hydrogen atom, [H]     473.4
C-H   CN(C)c1cc2c[c]c(CN)cc2o1 + hydrogen atom, [H]     471.6
C-N   C[N]C + NCc1ccc2c[c]oc2c1                         443.3
N-H   CN(C)c1cc2ccc(C[NH])cc2o1 + hydrogen atom, [H]    419.2
C-C   CN(C)c1cc2cc[c]cc2o1 + [CH2]N                     399.5
C-H   [CH2]N(C)c1cc2ccc(CN)cc2o1 + hydrogen atom, [H]   384.8
C-H   CN(C)c1cc2ccc([CH]N)cc2o1 + hydrogen atom, [H]    334.6
C-N   [CH2]c1ccc2cc(N(C)C)oc2c1 + amino radical, [NH2]  300.8
C-N   methyl radical, [CH3] + C[N]c1cc2ccc(CN)cc2o1     259.1

COCCF:

bond  radicals formed                  enthalpy of homolysis (kJ/mol)
C-F   [CH2]COC + fluorine atom, [F]    470.2
C-H   COC[CH]F + hydrogen atom, [H]    418.1
C-H   [CH2]OCCF + hydrogen atom, [H]   403.5
C-H   CO[CH]CF + hydrogen atom, [H]    391.8
C-C   [CH2]OC + [CH2]F                 367.3
C-O   methoxy radical, C[O] + [CH2]CF  357.2
C-O   methyl radical, [CH3] + [O]CCF   352.2

NC(B(O)O)C(=O)NCCCl:

bond  radicals formed                              enthalpy of homolysis (kJ/mol)
B-O   NC([B]O)C(=O)NCCCl + hydroxyl radical, [OH]  653.6
O-H   NC(B([O])O)C(=O)NCCCl + hydrogen atom, [H]   498.4
N-H   NC(B(O)O)C(=O)[N]CCCl + hydrogen atom, [H]   471.7
C-N   NC([C]=O)B(O)O + [NH]CCCl                    432.5
C-N   [NH]C(=O)C(N)B(O)O + [CH2]CCl                420.6
C-H   NC(B(O)O)C(=O)NC[CH]Cl + hydrogen atom, [H]  414.4
N-H   [NH]C(B(O)O)C(=O)NCCCl + hydrogen atom, [H]  413.4
C-H   NC(B(O)O)C(=O)N[CH]CCl + hydrogen atom, [H]  393.9
C-B   N[CH]C(=O)NCCCl + O[B]O                      390.0
C-Cl  [CH2]CNC(=O)C(N)B(O)O + chlorine atom, [Cl]  359.6
C-C   [CH2]NC(=O)C(N)B(O)O + [CH2]Cl               345.9
C-N   amino radical, [NH2] + O=C([CH]B(O)O)NCCCl   336.8
C-C   N[CH]B(O)O + O=[C]NCCCl                      329.8
C-H   N[C](B(O)O)C(=O)NCCCl + hydrogen atom, [H]   327.4

OC1CCCC(C(F)(F)F)C1:

bond  radicals formed                               enthalpy of homolysis (kJ/mol)
C-F   OC1CCCC([C](F)F)C1 + fluorine atom, [F]       535.3
O-H   [O]C1CCCC(C(F)(F)F)C1 + hydrogen atom, [H]    444.4
C-H   OC1[CH]C(C(F)(F)F)CCC1 + hydrogen atom, [H]   424.2
C-C   OC1C[CH]CCC1 + F[C](F)F                       421.6
C-H   OC1CC[CH]C(C(F)(F)F)C1 + hydrogen atom, [H]   418.3
C-H   OC1CCC[C](C(F)(F)F)C1 + hydrogen atom, [H]    417.8
C-H   OC1[CH]CCC(C(F)(F)F)C1 + hydrogen atom, [H]   417.7
C-H   OC1C[CH]CC(C(F)(F)F)C1 + hydrogen atom, [H]   416.2
C-O   hydroxyl radical, [OH] + FC(F)(F)C1C[CH]CCC1  401.2
C-H   O[C]1CCCC(C(F)(F)F)C1 + hydrogen atom, [H]    394.8

C#Cc1cc(C2CC2)nc(C#C)n1:

bond  radicals formed                                  enthalpy of homolysis (kJ/mol)
C-H   [C]#Cc1nc(C#C)cc(C2CC2)n1 + hydrogen atom, [H]   559.8
C-H   [C]#Cc1cc(C2CC2)nc(C#C)n1 + hydrogen atom, [H]   559.8
C-C   C#Cc1cc(C2CC2)n[c]n1 + [C]#C                     555.0
C-C   [C]#C + C#Cc1n[c]cc(C2CC2)n1                     553.7
C-H   C#Cc1[c]c(C2CC2)nc(C#C)n1 + hydrogen atom, [H]   482.1
C-C   C#Cc1c[c]nc(C#C)n1 + [CH]1CC1                    471.4
C-H   C#Cc1cc(C2[CH]C2)nc(C#C)n1 + hydrogen atom, [H]  457.0
C-H   C#Cc1cc([C]2CC2)nc(C#C)n1 + hydrogen atom, [H]   429.5